## Computed bonds broken and formed (isolated molecules, 298.15 K, bond dissociation enthalpies in kJ/mol, ±2 kJ/mol)

CP(C)c1nnn[nH]1 + OO (hydrogen peroxide) -> O (water) + CP(CO)c1nnn[nH]1: ΔH -256.6 kJ/mol
  broken: H-C in CP(C)c1nnn[nH]1 417.0, O-O in OO (hydrogen peroxide) 209.5
  formed: H-O in O (water) 496.4, C-O in CP(CO)c1nnn[nH]1 386.7

CP(C)n1cnnc1 + Cl (hydrogen chloride) -> CP(CCl)n1cnnc1 + [H][H] (hydrogen): ΔH 79.6 kJ/mol
  broken: C-H in CP(C)n1cnnc1 411.8, Cl-H in Cl (hydrogen chloride) 431.1
  formed: C-Cl in CP(CCl)n1cnnc1 327.9, H-H in [H][H] (hydrogen) 435.4

CP(C)n1ncnn1 + CCl (chloromethane) -> C (methane) + CP(CCl)n1ncnn1: ΔH -1.2 kJ/mol
  broken: H-C in CP(C)n1ncnn1 419.5, C-Cl in CCl (chloromethane) 349.7
  formed: H-C in C (methane) 438.0, C-Cl in CP(CCl)n1ncnn1 332.4